## Calculated electron affinities of radicals (gas phase, 298.15 K, ±0.02 eV)

radical,anion,electron affinity (eV)
C#CC(C)C1C[N]C(NC(C)=O)C1,C#CC(C)C1C[N-]C(NC(C)=O)C1,1.429
C#CC(C)C1CNC(NC([CH2])=O)C1,C#CC(C)C1CNC(NC([CH2-])=O)C1,1.655
C=CCC[CH]C(C)=O,C=CCC[CH-]C(C)=O,1.796
[CH2]C(=O)CCCC=C,C=CCCCC([CH2-])=O,1.934
C#CC(C)C1CNC([N]C(C)=O)C1,C#CC(C)C1CNC([N-]C(C)=O)C1,2.895
[C]#CC(C)C1CNC(NC(C)=O)C1,[C-]#CC(C)C1CNC(NC(C)=O)C1,3.743